# Conformers of N=C(S)CCC(=O)O, computed (isolated molecules, atoms numbered as in the SMILES, hydrogens last, ±0.4 kJ/mol)

{"conformer": "1", "shape": "N1-C2-S3-H10 -179°; N1-C2-C4-C5 0°; C2-C4-C5-C6 -180°; C4-C5-C6-O7 -1°; C5-C6-O8-H15 180°", "delta_e_kj_per_mol": 0.0}
{"conformer": "2", "shape": "N1-C2-S3-H10 -178°; N1-C2-C4-C5 8°; C2-C4-C5-C6 -79°; C4-C5-C6-O7 -108°; C5-C6-O8-H15 -6°; hydrogen bond O8-H···N1 1.83 Å", "delta_e_kj_per_mol": 1.6}
{"conformer": "3", "shape": "N1-C2-S3-H10 176°; N1-C2-C4-C5 103°; C2-C4-C5-C6 87°; C4-C5-C6-O7 14°; C5-C6-O8-H15 -178°", "delta_e_kj_per_mol": 1.7}
{"conformer": "4", "shape": "N1-C2-S3-H10 -6°; N1-C2-C4-C5 -16°; C2-C4-C5-C6 82°; C4-C5-C6-O7 112°; C5-C6-O8-H15 4°; hydrogen bond O8-H···N1 1.81 Å", "delta_e_kj_per_mol": 2.7}